Computed tautomeric equilibria (gas phase, 298.15 K, machine-learned potential, ±2 kJ/mol):

tautomer A: tautomer B, ΔH (A to B) (kJ/mol), ΔG (A to B) (kJ/mol), B at equilibrium (%)
CC(=O)NC1CCC(O)=C(c2ccccc2)C1: CC(=O)NC1CCC(=O)C(c2ccccc2)C1, -24, -22, >99
C=C(O)NC1CCC(O)=C(c2ccccc2)C1: CC(=O)NC1CCC(=O)C(c2ccccc2)C1, -133, -137, >99
C=C(O)NC1CC=C(O)C(c2ccccc2)C1: CC(=O)NC1CCC(=O)C(c2ccccc2)C1, -141, -143, >99
C=C(O)NC1CCC(=O)C(c2ccccc2)C1: CC(=O)NC1CCC(=O)C(c2ccccc2)C1, -109, -110, >99
CC(O)=NC1CC=C(O)CC1: CC(=O)NC1CCC(=O)CC1, -92, -94, >99
C=C(O)NC1CC=C(O)CC1: CC(=O)NC1CCC(=O)CC1, -147, -151, >99
C=C(O)NC1CCC(=O)CC1: CC(=O)NC1CCC(=O)CC1, -105, -110, >99
CC(O)=NC1CCC(=O)CC1: CC(=O)NC1CCC(=O)CC1, -53, -54, >99
CC(=O)NC1=C(O)CCCC1: CC(=O)NC1CCCCC1=O, -31, -34, >99
CC(O)=NC1CCCC=C1O: CC(=O)NC1CCCCC1=O, -102, -106, >99
C=C(O)NC1=C(O)CCCC1: CC(=O)NC1CCCCC1=O, -138, -140, >99
CC(=O)NC1CCCC=C1O: CC(=O)NC1CCCCC1=O, -43, -45, >99
C=C(O)OC1CC(C#N)CC=C1O: CC(=O)OC1CC(C#N)CCC1=O, -149, -150, >99
CC(=O)OC1CC(C#N)CC=C1O: CC(=O)OC1CC(C#N)CCC1=O, -25, -26, >99
CC(=O)OC1=C(O)CCC(C#N)C1: CC(=O)OC1CC(C#N)CCC1=O, -36, -34, >99
C=C(O)OC1=C(O)CCC(C#N)C1: CC(=O)OC1CC(C#N)CCC1=O, -138, -139, >99